# Conformers of C=C[C@H]1C[C@@H](C(=O)O)CCC1=O, computed (isolated molecules, atoms numbered as in the SMILES, hydrogens last, from a machine-learned potential, ±0.4 kJ/mol)

conformer: shape | energy above the lowest (kJ/mol)
- 1: C1-C2-C3-C4 111°; C4-C5-C6-O7 15°; C5-C6-O8-H20 -179° | 0.0
- 2: C1-C2-C3-C4 5°; C4-C5-C6-O7 12°; C5-C6-O8-H20 -179° | 0.9
- 3: C1-C2-C3-C4 5°; C4-C5-C6-O7 -120°; C5-C6-O8-H20 180° | 3.9
- 4: C1-C2-C3-C4 118°; C4-C5-C6-O7 125°; C5-C6-O8-H20 -179° | 4.8
- 5: C1-C2-C3-C4 -142°; C4-C5-C6-O7 -40°; C5-C6-O8-H20 178° | 7.1